**Reaction energies, calculated (gas phase, 298.15 K, ±3 kJ/mol)**

reaction	reaction enthalpy (kJ/mol)
CC (ethane) + CCOC(=O)CN -> CC(C)OC(=O)CN + C (methane)	-27.5
CC(C)O (2-propanol) + NCC(=O)O (glycine) -> CC(C)OC(=O)CN + O (water)	-19.0
CC(C)(Cl)OC(=O)CN + Cl (hydrogen chloride) -> CC(C)OC(=O)CN + ClCl (chlorine)	120.3
CC(C)OC(=O)C(N)Cl + Cl (hydrogen chloride) -> CC(C)OC(=O)CN + ClCl (chlorine)	132.7
CC(=O)OC(C)C + CN (methylamine) -> CC(C)OC(=O)CN + C (methane)	-18.8
CS(=O)(=O)c1nc2ccccc2[nH]1 + O=C=O (carbon dioxide) -> CS(=O)(=O)c1nc2ccc(C(=O)O)cc2[nH]1	17.3
Cc1ccc2nc(S(C)(=O)=O)[nH]c2c1 + O=CO (formic acid) -> CS(=O)(=O)c1nc2ccc(C(=O)O)cc2[nH]1 + C (methane)	-41.0
CS(=O)(=O)c1nc2c([N+](=O)[O-])cc(C(=O)O)cc2[nH]1 + O (water) -> CS(=O)(=O)c1nc2ccc(C(=O)O)cc2[nH]1 + O[N+](=O)[O-] (nitric acid)	99.8
CS(=O)(=O)c1nc2cc(Cl)c(C(=O)O)cc2[nH]1 + Cl (hydrogen chloride) -> CS(=O)(=O)c1nc2ccc(C(=O)O)cc2[nH]1 + ClCl (chlorine)	93.4
COC(=O)c1ccc2nc(S(C)(=O)=O)[nH]c2c1 + O (water) -> CS(=O)(=O)c1nc2ccc(C(=O)O)cc2[nH]1 + CO (methanol)	21.3
O=C(O)c1ccc2nc(S(=O)(=O)CCl)[nH]c2c1 + Cl (hydrogen chloride) -> CS(=O)(=O)c1nc2ccc(C(=O)O)cc2[nH]1 + ClCl (chlorine)	94.4
CS(=O)(=O)c1nc2cc([N+](=O)[O-])c(C(=O)O)cc2[nH]1 + O (water) -> CS(=O)(=O)c1nc2ccc(C(=O)O)cc2[nH]1 + O[N+](=O)[O-] (nitric acid)	90.4
COC1C(=O)NC(=O)C1Cl + Cl (hydrogen chloride) -> COC1CC(=O)NC1=O + ClCl (chlorine)	100.2
O=C1CC(OCCl)C(=O)N1 + Cl (hydrogen chloride) -> COC1CC(=O)NC1=O + ClCl (chlorine)	133.9
O=[N+]([O-])c1ccc([SiH2]CC2CC=CCC2)cc1 -> C=CC[SiH2]c1ccc([N+](=O)[O-])cc1 + C=CC=C (1,3-butadiene)	161.9
C=CC[SiH2]c1ccc(N)cc1 + 2 O (water) -> C=CC[SiH2]c1ccc([N+](=O)[O-])cc1 + 3 [H][H] (hydrogen)	461.2
C=CC[SiH2]c1ccc([N+](=O)[O-])cc1Cl + Cl (hydrogen chloride) -> C=CC[SiH2]c1ccc([N+](=O)[O-])cc1 + ClCl (chlorine)	123.2
C=CC[SiH2]c1ccc([N+](=O)[O-])cc1[N+](=O)[O-] + O (water) -> C=CC[SiH2]c1ccc([N+](=O)[O-])cc1 + O[N+](=O)[O-] (nitric acid)	124.9
CCC[SiH2]c1ccc([N+](=O)[O-])cc1 -> C=CC[SiH2]c1ccc([N+](=O)[O-])cc1 + [H][H] (hydrogen)	120.7
C=CC[SiH2]c1ccc([N+](=O)[O-])c(Cl)c1 + Cl (hydrogen chloride) -> C=CC[SiH2]c1ccc([N+](=O)[O-])cc1 + ClCl (chlorine)	93.8
O=[N+]([O-])c1ccc([SiH2]CCCCl)cc1 -> C=CC[SiH2]c1ccc([N+](=O)[O-])cc1 + Cl (hydrogen chloride)	57.0
CC(Cl)C[SiH2]c1ccc([N+](=O)[O-])cc1 -> C=CC[SiH2]c1ccc([N+](=O)[O-])cc1 + Cl (hydrogen chloride)	71.4